Relaxed molecules, calculated positions (Å). Atoms in the order of the SMILES, hydrogens last

## CP(C)/C=C(\O)CC(F)(F)F

Bonds of each atom but hydrogen, with their lengths:
C1: P2 1.834, H12 1.090, H13 1.089, H14 1.088
P2: C1 1.834, C3 1.834, C4 1.803
C3: P2 1.834, H15 1.089, H16 1.091, H17 1.089
C4: P2 1.803, C5 1.343, H18 1.084
C5: C4 1.343, O6 1.354, C7 1.497
O6: C5 1.354, H19 0.970
C7: C5 1.497, C8 1.510, H20 1.087, H21 1.088
C8: C7 1.510, F9 1.338, F10 1.332, F11 1.340
F9: C8 1.338
F10: C8 1.332
F11: C8 1.340

C4=C5 Z: P2 and O6 on the same side

atom x y z
C1 -1.508 -1.991 1.738
P2 0.120 -1.235 1.360
C3 0.221 -0.015 2.725
C4 -0.327 -0.155 -0.013
C5 0.390 -0.153 -1.148
O6 1.462 -0.945 -1.385
C7 0.098 0.734 -2.318
C8 0.926 1.997 -2.326
F9 0.668 2.767 -1.263
F10 2.236 1.754 -2.331
F11 0.651 2.726 -3.416
H12 -2.281 -1.233 1.866
H13 -1.430 -2.577 2.653
H14 -1.794 -2.659 0.928
H15 0.345 -0.542 3.670
H16 -0.676 0.603 2.777
H17 1.086 0.628 2.572
H18 -1.164 0.530 0.059
H19 1.615 -1.480 -0.591
H20 -0.944 1.043 -2.310
H21 0.307 0.205 -3.246

## O=C(CO)[C@H](O)[SiH3]

Bonds of each atom but hydrogen, with their lengths:
O1: C2 1.217
C2: O1 1.217, C3 1.510, C5 1.497
C3: C2 1.510, O4 1.398, H8 1.095, H9 1.094
O4: C3 1.398, H10 0.965
C5: C2 1.497, O6 1.414, Si7 1.903, H11 1.096
O6: C5 1.414, H12 0.968
Si7: C5 1.903, H13 1.477, H14 1.469, H15 1.473

C5 [C@H]: H11, O6, Si7 anticlockwise seen from C2

atom x y z
O1 -1.343 0.820 -1.156
C2 -0.715 0.433 -0.188
C3 -1.409 -0.356 0.897
O4 -2.774 -0.492 0.629
C5 0.747 0.734 -0.071
O6 1.167 1.587 -1.118
Si7 1.835 -0.823 -0.185
H8 -0.931 -1.338 0.978
H9 -1.254 0.157 1.851
H10 -2.923 -0.066 -0.224
H11 0.911 1.214 0.901
H12 0.381 1.737 -1.663
H13 1.583 -1.702 0.975
H14 3.236 -0.382 -0.191
H15 1.492 -1.526 -1.433

## C#CCSSCNC(C)=O

Bonds of each atom but hydrogen, with their lengths:
C1: C2 1.206, H11 1.063
C2: C1 1.206, C3 1.456
C3: C2 1.456, S4 1.831, H12 1.090, H13 1.087
S4: C3 1.831, S5 2.028
S5: S4 2.028, C6 1.828
C6: S5 1.828, N7 1.429, H14 1.085, H15 1.088
N7: C6 1.429, C8 1.368, H16 1.008
C8: N7 1.368, C9 1.507, O10 1.216
C9: C8 1.507, H17 1.088, H18 1.088, H19 1.088
O10: C8 1.216

atom x y z
C1 1.743 0.400 1.934
C2 1.185 -0.665 1.835
C3 0.504 -1.948 1.739
S4 -1.308 -1.847 1.981
S5 -2.045 -1.573 0.112
C6 -2.009 0.244 -0.082
N7 -0.732 0.777 -0.440
C8 -0.344 0.800 -1.752
C9 1.090 1.194 -1.997
O10 -1.111 0.535 -2.658
H11 2.248 1.329 2.041
H12 0.864 -2.616 2.522
H13 0.681 -2.421 0.776
H14 -2.356 0.679 0.850
H15 -2.709 0.454 -0.888
H16 -0.017 0.798 0.270
H17 1.630 1.418 -1.080
H18 1.103 2.064 -2.650
H19 1.586 0.378 -2.518